Computed conformers (isolated molecules, atoms numbered as in the SMILES, hydrogens last, ±0.1 kcal/mol):

**O=C(O)[C@H](Cc1ccccc1)NF**

conformer: shape | energy above the lowest (kcal/mol)
- 1: O1-C2-O3-H14 -1°; O1-C2-C4-C5 72°; C2-C4-C5-C6 59°; C4-C5-C6-C7 81°; C2-C4-N12-F13 -61° | 0.00
- 2: O1-C2-O3-H14 177°; O1-C2-C4-C5 -31°; C2-C4-C5-C6 174°; C4-C5-C6-C7 93°; C2-C4-N12-F13 76° | 0.43
- 3: O1-C2-O3-H14 0°; O1-C2-C4-C5 90°; C2-C4-C5-C6 165°; C4-C5-C6-C7 91°; C2-C4-N12-F13 -67° | 0.89
- 4: O1-C2-O3-H14 0°; O1-C2-C4-C5 105°; C2-C4-C5-C6 -61°; C4-C5-C6-C7 -88°; C2-C4-N12-F13 172° | 1.08
- 5: O1-C2-O3-H14 179°; O1-C2-C4-C5 -31°; C2-C4-C5-C6 -74°; C4-C5-C6-C7 -93°; C2-C4-N12-F13 -163° | 1.19

**O=C(CF)OCF**

- 1: O1-C2-C3-F4 -4°; O1-C2-O5-C6 -5°; C2-O5-C6-F7 -84° | 0.00
- 2: O1-C2-C3-F4 -170°; O1-C2-O5-C6 -2°; C2-O5-C6-F7 -82° | 0.48
- 3: O1-C2-C3-F4 1°; O1-C2-O5-C6 0°; C2-O5-C6-F7 180° | 1.66
- 4: O1-C2-C3-F4 179°; O1-C2-O5-C6 0°; C2-O5-C6-F7 -179° | 2.04
- 5: O1-C2-C3-F4 -135°; O1-C2-O5-C6 -173°; C2-O5-C6-F7 61° | 6.60

**CN[C@H]1CC[C@H](C(=O)[C@H](OC)S(N)(=O)=O)C1**

- 1: C1-N2-C3-C4 171°; C5-C6-C7-O8 -104°; C6-C7-C9-O10 -9°; C7-C9-O10-C11 151°; C7-C9-S12-N13 -72° | 0.00
- 2: C1-N2-C3-C4 172°; C5-C6-C7-O8 -6°; C6-C7-C9-O10 -127°; C7-C9-O10-C11 71°; C7-C9-S12-N13 71° | 0.06
- 3: C1-N2-C3-C4 173°; C5-C6-C7-O8 -106°; C6-C7-C9-O10 -8°; C7-C9-O10-C11 151°; C7-C9-S12-N13 -73° | 0.59
- 4: C1-N2-C3-C4 -179°; C5-C6-C7-O8 -38°; C6-C7-C9-O10 177°; C7-C9-O10-C11 81°; C7-C9-S12-N13 176° | 2.31
- 5: C1-N2-C3-C4 172°; C5-C6-C7-O8 -112°; C6-C7-C9-O10 -4°; C7-C9-O10-C11 131°; C7-C9-S12-N13 170° | 3.37